Bonds broken and formed, computed (isolated molecules, 298.15 K, bond dissociation enthalpies in kJ/mol, ±2 kJ/mol):

N#Cc1ccc(C=CCS)cc1 + bromine (BrBr) -> SCC=CBr + N#Cc1ccc(Br)cc1: ΔH 4 kJ/mol
  broken: C-C in N#Cc1ccc(C=CCS)cc1 492, Br-Br in bromine (BrBr) 192
  formed: C-Br in SCC=CBr 338, C-Br in N#Cc1ccc(Br)cc1 342

N#Cc1ccc(CC=CC(F)F)cc1 + chloromethane (CCl) -> CC(F)F + N#Cc1ccc(CC=CCl)cc1: ΔH -15 kJ/mol
  broken: C-C in N#Cc1ccc(CC=CC(F)F)cc1 442, C-Cl in chloromethane (CCl) 350
  formed: C-C in CC(F)F 406, C-Cl in N#Cc1ccc(CC=CCl)cc1 401

NC(=O)C=CCCc1ccccc1 + ammonia (N) -> NC=CCCc1ccccc1 + formamide (NC=O): ΔH 43 kJ/mol
  broken: C-C in NC(=O)C=CCCc1ccccc1 420, N-H in ammonia (N) 449
  formed: C-N in NC=CCCc1ccccc1 433, C-H in formamide (NC=O) 393